## Conformers of C#CN1CCN(N(C)C)CC1, calculated (gas phase, atoms numbered as in the SMILES, hydrogens last, ±0.4 kJ/mol)

conformer: shape; ΔE (kJ/mol)
1: C5-N6-N7-C8 -83°; 0.0
2: C5-N6-N7-C8 43°; 2.0
3: C5-N6-N7-C8 -174°; 16.4
4: C5-N6-N7-C8 -64°; 19.4
5: C5-N6-N7-C8 82°; 32.4